# Calculated isomers (gas phase, 298.15 K)

## C10H11N5O (±0.7 kcal/mol)

isomer,ΔH relative to the lowest isomer listed (kcal/mol)
NNc1c[nH]c(NC(=O)c2cccnc2)c1,0.0
C[C@@H]1Cc2c(nnc3ncncc23)[C@H]1NO,36.6
CC(C)c1cc(/N=C/c2cnncn2)on1,45.4
Cc1ccc2c(CN/C=N/O)nnnc2c1,47.3

## C3H4N2 (±0.15 kcal/mol)

isomer,ΔH relative to the lowest isomer listed (kcal/mol)
C#C/C=N\N,0.0
C#C/C=N/N,2.9

## C10H18N2 (±0.2 kcal/mol)

isomer,ΔH relative to the lowest isomer listed (kcal/mol)
C1C[C@@H]2CCNC23NCC[C@H]3C1,0.0
C1C[C@@H]2CCN[C@@]23NCC[C@@H]3C1,2.5